A distorted molecule: computed positions (Å) and forces (kJ/mol/Å, ±0.9); atoms in the order of the SMILES, hydrogens last

O=C(O)BCc1ccncc1

Energy above the relaxed shape: 28.6 kJ/mol

O1: at (-2.316, 3.011, 0.263); force (1.0, -0.7, 0.0)
C2: at (-1.350, 2.363, -0.077); force (0.2, 3.4, -0.7)
O3: at (-0.110, 2.881, -0.124); force (-0.9, 0.5, 1.0)
B4: at (-1.586, 0.858, -0.473); force (0.6, -3.1, -2.0)
C5: at (-1.452, -0.280, 0.589); force (-4.5, -2.3, 0.6)
C6: at (-0.062, -0.783, 0.267); force (25.7, -13.2, -11.4)
C7: at (0.143, -1.798, -0.668); force (111.0, -103.0, -87.2)
C8: at (1.454, -2.263, -1.013); force (-116.2, 507.8, 456.7)
N9: at (2.529, -1.664, -0.399); force (-40.6, -101.2, -95.5)
C10: at (2.326, -0.681, 0.482); force (-28.5, -30.7, -29.8)
C11: at (1.070, -0.206, 0.839); force (-2.0, 0.3, 0.3)
H12: at (-0.188, 3.810, 0.140); force (-0.2, -1.5, -0.1)
H13: at (-1.882, 0.619, -1.598); force (-0.1, 0.6, 1.1)
H14: at (-2.175, -1.080, 0.442); force (1.4, 1.7, 0.5)
H15: at (-1.497, 0.071, 1.619); force (1.0, -1.2, -2.0)
H16: at (-0.695, -2.276, -1.154); force (-17.5, 5.8, 4.0)
H17: at (1.615, -2.995, -1.670); force (68.3, -261.1, -233.8)
H18: at (3.214, -0.249, 0.925); force (2.0, -3.2, -2.5)
H19: at (0.978, 0.597, 1.556); force (-0.7, 1.1, 0.8)